# Electron affinities of radicals (calculated, isolated molecules, 298.15 K, from a machine-learned potential, ±0.02 eV)

radical,anion,electron affinity (eV)
[CH2]C(=O)C1COC(O)C1,[CH2-]C(=O)C1COC(O)C1,2.657
CC(=O)[C]1COC(O)C1,CC(=O)[C-]1COC(O)C1,1.906
CC(=O)C1COC([O])C1,CC(=O)C1COC([O-])C1,2.736
O=C([CH][SiH3])CC1CO1,O=C([CH-][SiH3])CC1CO1,2.608
C=COCC=CB([O])O,C=COCC=CB([O-])O,3.375
CC(C)C1CCC(C[O])CC1,CC(C)C1CCC(C[O-])CC1,1.898
COC1=C[N]c2cc(S)ccc21,COc1c[n-]c2cc(S)ccc12,2.265
COc1c[nH]c2cc([S])ccc12,COc1c[nH]c2cc([S-])ccc12,2.172
CN(C)C[N]C(=O)C(N)CN,CN(C)C[N-]C(=O)C(N)CN,3.083
CN(C)CNC(=O)[C](N)CN,CN(C)CNC(=O)[C-](N)CN,1.084
CN(C)CNC(=O)C([NH])CN,CN(C)CNC(=O)C([NH-])CN,1.725
Cc1ccc([CH]C(=O)C=CO)cc1,Cc1ccc([CH-]C(=O)C=CO)cc1,2.494
Cc1ccc(CC(=O)C=C[O])cc1,Cc1ccc(CC(=O)C=C[O-])cc1,3.036
[CH2]C(=O)NCOS(=O)(=O)OC,[CH2-]C(=O)NCOS(=O)(=O)OC,2.457
O=S(=O)([N]c1ccccc1)C1SCCCCc2[nH]cnc21,O=S(=O)([N-]c1ccccc1)C1SCCCCc2[nH]cnc21,3.153
O=S(=O)(Nc1ccccc1)[C]1SCCCCc2[nH]cnc21,O=S(=O)(Nc1ccccc1)[C-]1SCCCCc2[nH]cnc21,2.250
O=S(=O)(Nc1ccccc1)C1SCCCCC2=C1N=C[N]2,O=S(=O)(Nc1ccccc1)C1SCCCCc2[n-]cnc21,3.329